# Calculated electron affinities of radicals (gas phase, 298.15 K, ±2 kJ/mol)

radical,anion,electron affinity (kJ/mol)
COc1ccc(CC([NH])c2ccco2)cc1,COc1ccc(CC([NH-])c2ccco2)cc1,126.0
CP(C)C([NH])COC(F)(F)F,CP(C)C([NH-])COC(F)(F)F,147.9
CP(C)CC([NH])c1ccncc1,CP(C)CC([NH-])c1ccncc1,158.4
CS(=O)(=O)CC([NH])CC#N,CS(=O)(=O)CC([NH-])CC#N,207.3
CS(=O)(=O)CC(N)[CH]C#N,CS(=O)(=O)CC(N)[CH-]C#N,217.1
CS(=O)(=O)[CH]C(N)CC#N,CS(=O)(=O)[CH-]C(N)CC#N,248.4
[CH2]S(=O)(=O)CC(N)CC#N,[CH2-]S(=O)(=O)CC(N)CC#N,257.6